**Conformers of CC(=O)CCC(=O)O[C@H](C)CCO, calculated (gas phase, atoms numbered as in the SMILES, hydrogens last, ±0.4 kJ/mol)**

| conformer | shape | relative energy (kJ/mol) |
| --- | --- | --- |
| 1 | C1-C2-C4-C5 176°; C2-C4-C5-C6 -59°; C4-C5-C6-O7 -37°; C5-C6-O8-C9 -171°; C6-O8-C9-C10 -92°; hydrogen bond O13-H···O3 2.04 Å | 0.0 |
| 2 | C1-C2-C4-C5 51°; C2-C4-C5-C6 52°; C4-C5-C6-O7 -134°; C5-C6-O8-C9 -173°; C6-O8-C9-C10 -131°; hydrogen bond O13-H···O3 2.10 Å | 18.7 |
| 3 | C1-C2-C4-C5 177°; C2-C4-C5-C6 177°; C4-C5-C6-O7 -9°; C5-C6-O8-C9 178°; C6-O8-C9-C10 -82° | 19.0 |
| 4 | C1-C2-C4-C5 -163°; C2-C4-C5-C6 65°; C4-C5-C6-O7 15°; C5-C6-O8-C9 180°; C6-O8-C9-C10 -153° | 19.1 |
| 5 | C1-C2-C4-C5 -178°; C2-C4-C5-C6 -180°; C4-C5-C6-O7 3°; C5-C6-O8-C9 180°; C6-O8-C9-C10 -81° | 21.7 |